## Electron affinities of radicals (computed, gas phase, 298.15 K, ±2 kJ/mol)

| radical | anion | electron affinity (kJ/mol) |
| --- | --- | --- |
| [CH2]C(=O)NCC=NCF | [CH2-]C(=O)NCC=NCF | 162.4 |
| [CH2]C(=O)NCC=NCc1ccccc1 | [CH2-]C(=O)NCC=NCc1ccccc1 | 164.4 |
| [CH2]C(=O)NCC=NCS | [CH2-]C(=O)NCC=NCS | 168.9 |
| [CH2]C(=O)NCC=NCO | [CH2-]C(=O)NCC=NCO | 192.6 |
| [CH2]C(=O)NCC=NCS(C)(=O)=O | [CH2-]C(=O)NCC=NCS(C)(=O)=O | 195.5 |
| [CH2]C(=O)NCN=CCC#N | [CH2-]C(=O)NCN=CCC#N | 197.8 |
| CC(=O)NCC=N[CH]S(C)(=O)=O | CC(=O)NCC=N[CH-]S(C)(=O)=O | 239.1 |
| CC(=O)NCC=NC[S] | CC(=O)NCC=NC[S-] | 256.3 |
| CC(=O)NCC=NC[O] | CC(=O)NCC=NC[O-] | 257.6 |
| [CH2]S(=O)(=O)CN=CCNC(C)=O | [CH2-]S(=O)(=O)CN=CCNC(C)=O | 259.2 |
| CC(=O)NCN=C[CH]C#N | CC(=O)NCN=C[CH-]C#N | 264.5 |
| CC(=O)[N]CC=NCF | CC(=O)[N-]CC=NCF | 283.5 |
| CC(=O)[N]CC=NCc1ccccc1 | CC(=O)[N-]CC=NCc1ccccc1 | 290.9 |
| CC(=O)[N]CC=NCS | CC(=O)[N-]CC=NCS | 296.1 |
| CC(=O)[N]CN=CCC#N | CC(=O)[N-]CN=CCC#N | 311.1 |
| CC(=O)[N]CC=NCO | CC(=O)[N-]CC=NCO | 319.0 |
| CC(=O)[N]CC=NCS(C)(=O)=O | CC(=O)[N-]CC=NCS(C)(=O)=O | 325.3 |